# Calculated conformers of CSC[P@](C)c1ccccn1 (gas phase, atoms numbered as in the SMILES, hydrogens last, ±0.1 kcal/mol)

conformer,shape,relative energy (kcal/mol)
1,C1-S2-C3-P4 -72°; S2-C3-P4-C5 -74°; C3-P4-C6-C7 -128°,0.00
2,C1-S2-C3-P4 72°; S2-C3-P4-C5 174°; C3-P4-C6-C7 -129°,0.03
3,C1-S2-C3-P4 171°; S2-C3-P4-C5 44°; C3-P4-C6-C7 128°,0.72
4,C1-S2-C3-P4 117°; S2-C3-P4-C5 49°; C3-P4-C6-C7 128°,0.94
5,C1-S2-C3-P4 -168°; S2-C3-P4-C5 177°; C3-P4-C6-C7 -128°,1.05